Tautomeric equilibria (calculated, isolated molecules, 298.15 K, ±0.4 kcal/mol):

tautomer A: tautomer B, ΔH (A to B) (kcal/mol), ΔG (A to B) (kcal/mol), B at equilibrium (%)
- O=C(O)C=C=[N+]([O-])O: O=C(O)C=C[N+](=O)[O-], -37.0, -36.4, >99